Enthalpies of isomers of C7H6N2O2 (calculated, isolated molecules, 298.15 K, machine-learned potential, ±0.02 eV)

isomer	relative enthalpy (eV)
N#CCC(=O)CCC(=O)C#N	0.907
C#C/C=N\OC(=O)CCC#N	3.467
[N-]=[N+]=CC(=O)Cc1ccco1	2.023
N#CC[C@H](N=O)c1ccco1	3.153
C=C[C@H]1C(=O)NC(=O)[C@@H]1C#N	0.000
C#CC/C=N\OC(=O)CC#N	3.580